Electron affinities of radicals (calculated, isolated molecules, 298.15 K, from a machine-learned potential, ±2 kJ/mol)

radical: anion; electron affinity (kJ/mol)
- NCN=C[CH]C(=O)O: NCN=C[CH-]C(=O)O; 258
- NCN=CCC([O])=O: NCN=CCC(=O)[O-]; 361
- [O]C(=O)C=NCC1CO1: O=C([O-])C=NCC1CO1; 384
- [O]C(=O)CC=NCBr: O=C([O-])CC=NCBr; 379
- [O]C(=O)CC=NCCO: O=C([O-])CC=NCCO; 369
- O=C(O)[CH]C=NCCO: O=C(O)[CH-]C=NCCO; 269
- [O]CCC=NC[N+](=O)[O-]: O=[N+]([O-])CN=CCC[O-]; 259
- [O]CC=NC[N+](=O)[O-]: O=[N+]([O-])CN=CC[O-]; 279